Calculated positions (Å), relaxed molecules. Atoms in the order of the SMILES, hydrogens last

{"atoms": ["N", "C", "C", "C", "C", "C", "C", "F", "H", "H", "H", "H", "H", "H"],
 "positions": [[3.349, 0.296, -0.881], [2.331, -0.228, -1.049], [1.018, -0.843, -1.245], [-0.118, 0.151, -0.972], [-0.089, 0.665, 0.439], [-1.054, 0.468, 1.3], [-2.044, 0.31, 2.134], [-2.125, -0.762, 2.948], [0.962, -1.21, -2.269], [0.937, -1.701, -0.578], [-1.068, -0.343, -1.165], [-0.027, 0.989, -1.665], [0.797, 1.21, 0.749], [-2.868, 0.996, 2.257]]}

SMILES: N#CCCC=C=CF

---

{"atoms": ["O", "C", "C", "C", "C", "C", "C", "C", "N", "C", "C", "H", "H", "H", "H", "H", "H", "H", "H", "H", "H", "H"],
 "positions": [[-2.148, 1.08, 0.003], [-1.36, 0.797, -1.115], [-1.367, -0.602, -1.75], [0.119, -0.371, -2.105], [0.198, 0.695, -0.989], [0.621, 0.21, 0.366], [0.744, 1.131, 1.408], [1.1, 0.693, 2.676], [1.341, -0.587, 2.98], [1.218, -1.465, 1.984], [0.862, -1.124, 0.683], [-1.901, 0.476, 0.708], [-1.607, 1.555, -1.858], [-1.472, -1.366, -0.98], [-2.075, -0.797, -2.552], [0.225, 0.095, -3.083], [0.799, -1.216, -2.047], [0.737, 1.612, -1.223], [0.561, 2.183, 1.231], [1.2, 1.4, 3.488], [1.415, -2.499, 2.237], [0.788, -1.903, -0.063]]}

SMILES: O[C@@H]1CC[C@@H]1c1ccncc1

---

{"atoms": ["C", "C", "C", "C", "C", "C", "C", "C", "C", "C", "C", "C", "N", "C", "C", "H", "H", "H", "H", "H", "H", "H", "H", "H", "H", "H", "H", "H", "H", "H", "H", "H"],
 "positions": [[1.721, 0.13, 4.293], [0.931, 0.213, 3.211], [-0.351, -0.562, 3.119], [1.313, 1.066, 2.091], [0.596, 1.224, 0.969], [1.012, 2.074, -0.155], [-0.038, 2.793, -0.971], [0.7, 1.643, -1.58], [0.014, 0.347, -1.843], [0.662, -0.863, -1.584], [0.047, -2.079, -1.837], [-1.248, -2.123, -2.359], [-1.85, -3.347, -2.667], [-1.902, -0.92, -2.622], [-1.276, 0.293, -2.365], [2.643, 0.691, 4.352], [1.463, -0.498, 5.134], [-0.34, -1.225, 2.252], [-1.204, 0.108, 3.002], [-0.503, -1.162, 4.013], [2.255, 1.597, 2.193], [-0.343, 0.696, 0.851], [1.951, 2.593, -0.017], [-1.066, 2.622, -0.684], [0.182, 3.792, -1.314], [1.468, 1.908, -2.297], [1.66, -0.847, -1.164], [0.57, -3.004, -1.628], [-1.509, -4.12, -2.119], [-2.855, -3.321, -2.669], [-2.903, -0.935, -3.034], [-1.801, 1.216, -2.574]]}

SMILES: C=C(C)/C=C/[C@@H]1C[C@@H]1c1ccc(N)cc1

---

{"atoms": ["O", "C", "O", "C", "C", "C", "C", "C", "S", "O", "O", "H", "H", "H", "H", "H", "H", "H", "H"],
 "positions": [[0.897, 2.799, -0.042], [0.017, 2.538, 0.733], [-0.526, 3.457, 1.553], [-0.643, 1.204, 0.947], [-0.1, 0.068, 0.149], [0.947, -0.06, -0.662], [1.193, -1.433, -1.236], [-0.066, -2.27, -1.007], [-0.938, -1.474, 0.334], [-2.331, -1.321, 0.026], [-0.562, -2.063, 1.589], [-0.075, 4.29, 1.369], [-0.585, 0.97, 2.012], [-1.71, 1.323, 0.738], [1.611, 0.761, -0.883], [1.423, -1.369, -2.299], [2.058, -1.88, -0.745], [-0.735, -2.239, -1.863], [0.124, -3.299, -0.714]]}

SMILES: O=C(O)CC1=CCCS1(=O)=O

---

{"atoms": ["C", "C", "F", "C", "S", "H", "H", "H", "H", "H"],
 "positions": [[0.797, -0.851, 0.761], [-0.444, -0.522, 0.025], [-1.397, -1.466, 0.178], [-0.742, 0.526, -0.741], [0.446, 1.755, -1.152], [0.56, -1.029, 1.81], [1.512, -0.037, 0.684], [1.242, -1.76, 0.36], [-1.718, 0.574, -1.203], [-0.256, 2.811, -0.723]]}

SMILES: C/C(F)=C\S

---

{"atoms": ["C", "O", "C", "C", "C", "O", "C", "F", "F", "H", "H", "H", "H", "H", "H", "H", "H", "H", "H"],
 "positions": [[-0.299, 1.274, -2.64], [-0.189, 0.333, -1.593], [0.807, 0.7, -0.652], [0.847, -0.335, 0.448], [-0.488, -0.46, 1.168], [-1.477, -1.097, 0.389], [-0.37, -1.285, 2.431], [0.369, -0.602, 3.347], [0.275, -2.453, 2.193], [-0.555, 2.264, -2.25], [-1.087, 0.932, -3.303], [0.639, 1.344, -3.197], [0.57, 1.69, -0.241], [1.778, 0.768, -1.154], [1.615, -0.045, 1.168], [1.118, -1.308, 0.039], [-0.825, 0.535, 1.486], [-1.39, -0.743, -0.504], [-1.342, -1.515, 2.863]]}

SMILES: COCC[C@@H](O)C(F)F